**Conformers (calculated, gas phase, atoms numbered as in the SMILES, hydrogens last, machine-learned potential, ±0.1 kcal/mol)**

**CC(=O)C/C=C/C(=O)OCC(F)F**

{"conformer": "1", "shape": "C1-C2-C4-C5 -179°; C2-C4-C5-C6 128°; C5-C6-C7-O8 -1°; C6-C7-O9-C10 179°; C7-O9-C10-C11 81°", "energy_above_the_lowest_kcal_per_mol": 0.00}
{"conformer": "2", "shape": "C1-C2-C4-C5 178°; C2-C4-C5-C6 124°; C5-C6-C7-O8 -4°; C6-C7-O9-C10 -178°; C7-O9-C10-C11 -80°", "energy_above_the_lowest_kcal_per_mol": 0.02}
{"conformer": "3", "shape": "C1-C2-C4-C5 177°; C2-C4-C5-C6 -129°; C5-C6-C7-O8 -179°; C6-C7-O9-C10 -178°; C7-O9-C10-C11 -79°", "energy_above_the_lowest_kcal_per_mol": 0.18}
{"conformer": "4", "shape": "C1-C2-C4-C5 -88°; C2-C4-C5-C6 116°; C5-C6-C7-O8 0°; C6-C7-O9-C10 -178°; C7-O9-C10-C11 -79°", "energy_above_the_lowest_kcal_per_mol": 0.27}
{"conformer": "5", "shape": "C1-C2-C4-C5 -177°; C2-C4-C5-C6 -124°; C5-C6-C7-O8 4°; C6-C7-O9-C10 179°; C7-O9-C10-C11 -177°", "energy_above_the_lowest_kcal_per_mol": 0.64}

**CN(C)c1cc2cncc(/N=N/c3nnon3)c2cn1**

{"conformer": "1", "shape": "C1-N2-C4-C5 -8°; C9-C10-N11-N12 -16°; N11-N12-C13-N14 1°", "energy_above_the_lowest_kcal_per_mol": 0.00}
{"conformer": "2", "shape": "C1-N2-C4-C5 162°; C9-C10-N11-N12 -17°; N11-N12-C13-N14 -1°", "energy_above_the_lowest_kcal_per_mol": 0.05}
{"conformer": "3", "shape": "C1-N2-C4-C5 -162°; C9-C10-N11-N12 -16°; N11-N12-C13-N14 161°", "energy_above_the_lowest_kcal_per_mol": 1.23}

**CN(/C=C/OC(F)(F)F)Cc1ccc(F)cc1**

{"conformer": "1", "shape": "C1-N2-C3-C4 6°; C3-C4-O5-C6 -116°; C4-O5-C6-F7 -57°; C1-N2-C10-C11 -66°; N2-C10-C11-C12 -47°", "energy_above_the_lowest_kcal_per_mol": 0.00}
{"conformer": "2", "shape": "C1-N2-C3-C4 -4°; C3-C4-O5-C6 118°; C4-O5-C6-F7 177°; C1-N2-C10-C11 -61°; N2-C10-C11-C12 -74°", "energy_above_the_lowest_kcal_per_mol": 0.07}
{"conformer": "3", "shape": "C1-N2-C3-C4 4°; C3-C4-O5-C6 -114°; C4-O5-C6-F7 -57°; C1-N2-C10-C11 59°; N2-C10-C11-C12 -109°", "energy_above_the_lowest_kcal_per_mol": 0.08}
{"conformer": "4", "shape": "C1-N2-C3-C4 -4°; C3-C4-O5-C6 117°; C4-O5-C6-F7 57°; C1-N2-C10-C11 -64°; N2-C10-C11-C12 -81°", "energy_above_the_lowest_kcal_per_mol": 0.10}
{"conformer": "5", "shape": "C1-N2-C3-C4 9°; C3-C4-O5-C6 123°; C4-O5-C6-F7 58°; C1-N2-C10-C11 -166°; N2-C10-C11-C12 54°", "energy_above_the_lowest_kcal_per_mol": 0.42}

**C#CCC(=O)OCC1CC1**

{"conformer": "1", "shape": "C2-C3-C4-O5 -5°; C3-C4-O6-C7 177°; C4-O6-C7-C8 -93°; O6-C7-C8-C9 85°", "energy_above_the_lowest_kcal_per_mol": 0.00}
{"conformer": "2", "shape": "C2-C3-C4-O5 -7°; C3-C4-O6-C7 178°; C4-O6-C7-C8 -78°; O6-C7-C8-C9 -77°", "energy_above_the_lowest_kcal_per_mol": 0.09}
{"conformer": "3", "shape": "C2-C3-C4-O5 -116°; C3-C4-O6-C7 -176°; C4-O6-C7-C8 92°; O6-C7-C8-C9 -86°", "energy_above_the_lowest_kcal_per_mol": 0.10}
{"conformer": "4", "shape": "C2-C3-C4-O5 -127°; C3-C4-O6-C7 178°; C4-O6-C7-C8 -94°; O6-C7-C8-C9 155°", "energy_above_the_lowest_kcal_per_mol": 0.19}
{"conformer": "5", "shape": "C2-C3-C4-O5 -1°; C3-C4-O6-C7 -179°; C4-O6-C7-C8 -180°; O6-C7-C8-C9 83°", "energy_above_the_lowest_kcal_per_mol": 0.31}

**Oc1nocc1/C=C\c1ccccc1**

{"conformer": "1", "shape": "H15-O1-C2-N3 0°; C5-C6-C7-C8 -7°; C7-C8-C9-C10 102°", "energy_above_the_lowest_kcal_per_mol": 0.00}
{"conformer": "2", "shape": "H15-O1-C2-N3 -1°; C5-C6-C7-C8 140°; C7-C8-C9-C10 -37°", "energy_above_the_lowest_kcal_per_mol": 1.00}
{"conformer": "3", "shape": "H15-O1-C2-N3 172°; C5-C6-C7-C8 -25°; C7-C8-C9-C10 130°", "energy_above_the_lowest_kcal_per_mol": 3.83}

**O[C@H](c1ccco1)[C@H]1CCC[C@H]2NCCc3cncnc3[C@H]12**

{"conformer": "1", "shape": "H23-O1-C2-C3 55°; O1-C2-C3-C4 -149°; O1-C2-C8-C9 -72°; C2 on C8 equatorial; N13 on C12 equatorial; C21 on C22 equatorial; hydrogen bond O1-H···N20 1.92 Å", "energy_above_the_lowest_kcal_per_mol": 0.00}
{"conformer": "2", "shape": "H23-O1-C2-C3 -172°; O1-C2-C3-C4 -6°; O1-C2-C8-C9 77°; C2 on C8 equatorial; N13 on C12 equatorial; C21 on C22 equatorial", "energy_above_the_lowest_kcal_per_mol": 0.69}
{"conformer": "3", "shape": "H23-O1-C2-C3 74°; O1-C2-C3-C4 110°; O1-C2-C8-C9 -174°; hydrogen bond O1-H···N20 2.22 Å", "energy_above_the_lowest_kcal_per_mol": 1.17}
{"conformer": "4", "shape": "H23-O1-C2-C3 62°; O1-C2-C3-C4 -92°; O1-C2-C8-C9 -162°; hydrogen bond O1-H···N20 2.29 Å", "energy_above_the_lowest_kcal_per_mol": 1.19}
{"conformer": "5", "shape": "H23-O1-C2-C3 49°; O1-C2-C3-C4 128°; O1-C2-C8-C9 54°; C2 on C8 equatorial; N13 on C12 equatorial; C21 on C22 equatorial", "energy_above_the_lowest_kcal_per_mol": 1.59}